Computed isomers (isolated molecules, 298.15 K)

C7H9NO4 (±0.2 kcal/mol):

isomer	relative enthalpy (kcal/mol)
O=C(O)C/C=N\C(=O)C[C@@H]1CO1	0.0
O=C(O)C/C=N/C(=O)C[C@@H]1CO1	0.4

C5H10N2O2 (±0.19 kcal/mol):

isomer	relative enthalpy (kcal/mol)
CC(=O)N[C@@H]1N[C@@H]1CO	0.0
CC(=O)N[C@@H]1N[C@H]1CO	2.0

C13H14O (±0.6 kcal/mol):

isomer	relative enthalpy (kcal/mol)
CC(=O)/C=C/C=C/c1ccc(C)cc1	0.0
C=CC/C=C/c1cccc(C(C)=O)c1	8.1
C=CC(=C)CO/C=C\c1ccccc1	31.0
C#C[C@@H]1CO[C@@H](Cc2ccccc2)C1	31.4
CC#C/C=C/OCCc1ccccc1	41.0

C10H8O (±0.5 kcal/mol):

isomer	relative enthalpy (kcal/mol)
C#CC(=O)Cc1ccccc1	0.0
C#C/C=C/Oc1ccccc1	15.0

C10H21NSSi (±0.2 kcal/mol):

isomer	relative enthalpy (kcal/mol)
CSC[Si](C)(C)[C@@]12CCN[C@@H]1CC2	0.0
CSC[Si](C)(C)[C@@]12CCN[C@H]1CC2	29.5

C10H12F3NO (±0.7 kcal/mol):

isomer	relative enthalpy (kcal/mol)
Cc1ccc([C@@](N)(O)CC(F)(F)F)cc1	0.0
CC[C@@](N)(O)c1ccc(C(F)(F)F)cc1	1.5
N[C@@](O)(CCc1ccccc1)C(F)(F)F	3.0
COc1ccc([C@@H](N)CC(F)(F)F)cc1	15.2
CC(C)c1c(CO)cncc1C(F)(F)F	18.6
C=C[C@@H](CC#N)C[C@H](C=C)OC(F)(F)F	41.0